## Reaction enthalpies from bond strengths (calculated, isolated molecules, 298.15 K, bond dissociation enthalpies in kcal/mol, from a machine-learned potential, ±0.6 kcal/mol)

O=C(O)CNC(=O)C(C[N+](=O)[O-])C(F)(F)F + [H][H] -> NCC(=O)O + O=CC(C[N+](=O)[O-])C(F)(F)F; broken N-C in O=C(O)CNC(=O)C(C[N+](=O)[O-])C(F)(F)F 101.3, H-H in [H][H] 104.1; formed N-H in NCC(=O)O 100.9, C-H in O=CC(C[N+](=O)[O-])C(F)(F)F 91.9; ΔH 205.4 - 192.8 = 12.6 kcal/mol

O=CC(CCc1ccccc1)C(=O)NCBr + F -> O=CC(F)CCc1ccccc1 + O=CNCBr; broken C-C in O=CC(CCc1ccccc1)C(=O)NCBr 79.1, F-H in F 136.3; formed C-F in O=CC(F)CCc1ccccc1 103.2, C-H in O=CNCBr 94.3; ΔH 215.4 - 197.5 = 17.9 kcal/mol

O=CC(CO)C(=O)NCO + [H][H] -> NC(=O)C(C=O)CO + CO; broken N-C in O=CC(CO)C(=O)NCO 100.0, H-H in [H][H] 104.1; formed N-H in NC(=O)C(C=O)CO 114.7, C-H in CO 96.0; ΔH 204.1 - 210.7 = -6.6 kcal/mol